Calculated conformers (gas phase, atoms numbered as in the SMILES, hydrogens last, ±0.1 kcal/mol)

**CP(C)[C@H](F)CC1CC1**

conformer: shape | ΔE (kcal/mol)
1: C1-P2-C4-F5 52°; P2-C4-C6-C7 -174°; C4-C6-C7-C8 84° | 0.00
2: C1-P2-C4-F5 49°; P2-C4-C6-C7 -68°; C4-C6-C7-C8 -82° | 0.32
3: C1-P2-C4-F5 52°; P2-C4-C6-C7 -171°; C4-C6-C7-C8 -155° | 0.66
4: C1-P2-C4-F5 -48°; P2-C4-C6-C7 -64°; C4-C6-C7-C8 161° | 0.83
5: C1-P2-C4-F5 -65°; P2-C4-C6-C7 -177°; C4-C6-C7-C8 154° | 1.23

**C=Cc1cc(NC(C)=O)[nH]n1**

1: C1-C2-C3-C4 0°; C4-C5-N6-C7 -179°; C5-N6-C7-C8 179°; hydrogen bond N10-H···O9 2.07 Å | 0.00
2: C1-C2-C3-C4 180°; C4-C5-N6-C7 180°; C5-N6-C7-C8 -179°; hydrogen bond N10-H···O9 2.07 Å | 1.02
3: C1-C2-C3-C4 0°; C4-C5-N6-C7 1°; C5-N6-C7-C8 178° | 5.09
4: C1-C2-C3-C4 -179°; C4-C5-N6-C7 0°; C5-N6-C7-C8 -178° | 6.23
5: C1-C2-C3-C4 -1°; C4-C5-N6-C7 1°; C5-N6-C7-C8 0° | 6.56

**O/N=C/[C@H]1ONCC[C@H]2COCC[C@H]21**

1: H15-O1-N2-C3 178°; N2-C3-C4-O5 134°; C8 on C9 axial; C4 on C14 equatorial | 0.00
2: H15-O1-N2-C3 -179°; N2-C3-C4-O5 -155°; C8 on C9 axial; C4 on C14 equatorial | 0.83
3: H15-O1-N2-C3 180°; N2-C3-C4-O5 -2°; C8 on C9 axial; C4 on C14 equatorial | 2.06
4: H15-O1-N2-C3 179°; N2-C3-C4-O5 131°; C8 on C9 axial; C4 on C14 equatorial | 3.51
5: H15-O1-N2-C3 -180°; N2-C3-C4-O5 -145°; C8 on C9 axial; C4 on C14 equatorial | 3.87